## Calculated acidities (isolated molecules, 298.15 K, machine-learned potential, ±2 kJ/mol)

### CC(=O)NCN=CCc1ccccc1

ion formed,atom,deprotonation enthalpy (kJ/mol)
CC(=O)[N-]CN=CCc1ccccc1,N,1482
[CH2-]C(=O)NCN=CCc1ccccc1,C,1543

### CC(=O)OCC=NCBr

ion formed,atom,deprotonation enthalpy (kJ/mol)
[CH2-]C(=O)OCC=NCBr,C,1512

### CC(=O)OCC=NCC#N

ion formed,atom,deprotonation enthalpy (kJ/mol)
CC(=O)OCC=N[CH-]C#N,C,1450
[CH2-]C(=O)OCC=NCC#N,C,1506

### CC(=O)OCC=NCC(=O)O

ion formed,atom,deprotonation enthalpy (kJ/mol)
CC(=O)OCC=NCC(=O)[O-],O,1415
CC(=O)OCC=N[CH-]C(=O)O,C,1436
[CH2-]C(=O)OCC=NCC(=O)O,C,1494

### CC(=O)OCC=NCC(C)(C)C

ion formed,atom,deprotonation enthalpy (kJ/mol)
[CH2-]C(=O)OCC=NCC(C)(C)C,C,1534

### CC(=O)OCC=NCC(C)C

ion formed,atom,deprotonation enthalpy (kJ/mol)
[CH2-]C(=O)OCC=NCC(C)C,C,1540

### CC(=O)OCC=NCC1CC1

ion formed,atom,deprotonation enthalpy (kJ/mol)
[CH2-]C(=O)OCC=NCC1CC1,C,1536

### CC(=O)OCC=NCCN

ion formed,atom,deprotonation enthalpy (kJ/mol)
[CH2-]C(=O)OCC=NCCN,C,1524
CC(=O)OCC=NCC[NH-],N,1618